Geometry of c1cc(C2CC2)oc1C1CC1, C10H12O, calculated (isolated molecules, Å, at the energy minimum)

Rotational constants (GHz): 3.635, 0.559, 0.517

23
c1cc(C2CC2)oc1C1CC1 C10H12O
C -0.044 -1.218 1.031
C -0.908 -0.109 1.313
C -0.708 0.796 0.323
C -1.240 2.134 0.046
C -1.868 2.912 1.163
C -0.537 3.341 0.620
O 0.216 0.317 -0.564
C 0.610 -0.914 -0.119
C 1.585 -1.623 -0.952
C 1.745 -3.105 -0.782
C 1.096 -2.568 -2.023
H 0.078 -2.117 1.609
H -1.588 -0.003 2.140
H -1.670 2.263 -0.938
H -1.882 2.455 2.141
H -2.733 3.512 0.927
H 0.334 3.151 1.228
H -0.494 4.230 0.011
H 2.478 -1.062 -1.190
H 2.742 -3.509 -0.859
H 1.109 -3.592 -0.059
H 0.027 -2.684 -2.117
H 1.651 -2.605 -2.948